## Enthalpies of isomers of C8H10BrNO4S2, calculated (gas phase, 298.15 K, from a machine-learned potential, ±3 kJ/mol)

| isomer | enthalpy above the lowest of these (kJ/mol) |
| --- | --- |
| CS(=O)(=O)CNS(=O)(=O)c1cccc(Br)c1 | 3.8 |
| CS(=O)(=O)c1cccc(S(=O)(=O)NCBr)c1 | 0.0 |